Isomers (calculated, gas phase, 298.15 K)

C4H8N2O (±0.007 eV)

isomer,ΔH relative to the lowest isomer listed (eV)
C/N=C\NC(C)=O,0.149
C/N=C/NC(C)=O,0.000

C16H27N3O3S (±0.014 eV)

isomer,ΔH relative to the lowest isomer listed (eV)
CC(C)(C)[C@H]1CCC[C@H](COc2ccncn2)[C@H](S(N)(=O)=O)C1,0.079
CC(C)(C)[C@H]1CCC[C@H](COc2ccncn2)[C@@H](S(N)(=O)=O)C1,0.008
CC(C)(C)[C@H]1CCC[C@@H](COc2ccncn2)[C@@H](S(N)(=O)=O)C1,0.000
CC(C)(C)[C@H]1CCC[C@@H](COc2ccncn2)[C@H](S(N)(=O)=O)C1,0.008

C6H7BO4 (±0.009 eV)

isomer,ΔH relative to the lowest isomer listed (eV)
C#C[C@H]1C(=O)OC[C@H]1B(O)O,0.028
C#C[C@H]1C(=O)OC[C@@H]1B(O)O,0.000

C12H16F4O6 (±0.014 eV)

isomer,ΔH relative to the lowest isomer listed (eV)
CCC(=O)[C@]1([C@H](CO)C(=O)OCF)COC[C@@H]1OC(F)(F)F,0.135
CCC(=O)[C@]1([C@H](CO)C(=O)OCF)COC[C@H]1OC(F)(F)F,0.076
CCC(=O)[C@]1([C@@H](CO)C(=O)OCF)COC[C@@H]1OC(F)(F)F,0.000
CCC(=O)[C@]1([C@@H](CO)C(=O)OCF)COC[C@H]1OC(F)(F)F,0.198

C4H5F3N4O (±0.02 eV)

isomer,ΔH relative to the lowest isomer listed (eV)
Cc1nc(NOC(F)(F)F)n[nH]1,1.515
CCn1nnc(OC(F)(F)F)n1,1.332
Nc1nnc(C(F)(F)F)n1CO,0.540
Nc1nc(COC(F)(F)F)n[nH]1,0.000
NCn1cnc(OC(F)(F)F)n1,0.402

C14H20O2 (±0.03 eV)

isomer,ΔH relative to the lowest isomer listed (eV)
C#C[C@]12CCCC[C@H]1CC[C@H]1OC[C@H](O)[C@H]12,2.431
O[C@H](Cc1ccccc1)[C@H](O)CC1CCC1,1.497
CC(C)CC(=O)O[C@H](C)Cc1ccccc1,0.000
C=CCCC(Cc1ccccc1)(OC)OC,2.007
COC(CCc1ccccc1)(OC)C1CC1,2.261

C13H15N (±0.01 eV)

isomer,ΔH relative to the lowest isomer listed (eV)
CC#C/C=C\N(C)Cc1ccccc1,0.045
CC#C/C=C/N(C)Cc1ccccc1,0.000

C7H12O2 (±0.008 eV)

isomer,ΔH relative to the lowest isomer listed (eV)
CC(C)CC(=O)/C=C/O,0.359
CC(C)CC(=O)/C=C\O,0.000